## Bonds broken and formed (computed, isolated molecules, 298.15 K, bond dissociation enthalpies in kJ/mol, from a machine-learned potential, ±2 kJ/mol)

CCc1ccnc(C(C)=O)c1 + hydrogen peroxide, OO → water, O + CC(=O)c1cc(CCO)ccn1: ΔH -258.6 kJ/mol
  broken: H-C in CCc1ccnc(C(C)=O)c1 426.9, O-O in hydrogen peroxide, OO 209.5
  formed: H-O in water, O 496.4, C-O in CC(=O)c1cc(CCO)ccn1 398.6